# Bond strengths, computed (gas phase, 298.15 K, some bonds left out, ±2 kJ/mol)

## COC(=O)c1c[nH]c2cc(C3CC3)ccc12

| bond | radicals formed | bond dissociation enthalpy (kJ/mol) |
| --- | --- | --- |
| C-H | COC(=O)c1[c][nH]c2cc(C3CC3)ccc12 + hydrogen atom, [H] | 502.6 |
| C-C | CO[C]=O + [c]1c[nH]c2cc(C3CC3)ccc12 | 490.1 |
| C-H | COC(=O)c1c[nH]c2cc(C3CC3)c[c]c12 + hydrogen atom, [H] | 476.7 |
| C-H | COC(=O)c1c[nH]c2[c]c(C3CC3)ccc12 + hydrogen atom, [H] | 473.8 |
| C-C | COC(=O)c1c[nH]c2c[c]ccc12 + [CH]1CC1 | 470.2 |
| C-H | COC(=O)c1c[nH]c2cc(C3CC3)[c]cc12 + hydrogen atom, [H] | 469.7 |
| C-H | COC(=O)c1c[nH]c2cc(C3[CH]C3)ccc12 + hydrogen atom, [H] | 452.0 |
| C-H | [CH2]OC(=O)c1c[nH]c2cc(C3CC3)ccc12 + hydrogen atom, [H] | 415.5 |
| C-O | methoxy radical, C[O] + O=[C]c1c[nH]c2cc(C3CC3)ccc12 | 414.6 |
| C-H | COC(=O)c1c[nH]c2cc([C]3CC3)ccc12 + hydrogen atom, [H] | 404.8 |
| N-H | COC(=O)C1=C[N]c2cc(C3CC3)ccc21 + hydrogen atom, [H] | 384.8 |
| C-O | methyl radical, [CH3] + [O]C(=O)c1c[nH]c2cc(C3CC3)ccc12 | 363.9 |

## CS(=O)(=O)c1cc(S(C)(=O)=O)[nH]n1

| bond | radicals formed | bond dissociation enthalpy (kJ/mol) |
| --- | --- | --- |
| C-H | CS(=O)(=O)c1[c]c(S(C)(=O)=O)[nH]n1 + hydrogen atom, [H] | 518.4 |
| N-H | CS(=O)(=O)C1=CC(S(C)(=O)=O)=N[N]1 + hydrogen atom, [H] | 474.5 |
| C-H | [CH2]S(=O)(=O)c1cc(S(C)(=O)=O)[nH]n1 + hydrogen atom, [H] | 439.1 |
| C-H | [CH2]S(=O)(=O)c1cc(S(C)(=O)=O)n[nH]1 + hydrogen atom, [H] | 437.1 |
| C-S | CS(=O)(=O)c1c[c][nH]n1 + C[S](=O)=O | 362.1 |
| C-S | C[S](=O)=O + CS(=O)(=O)c1c[c]n[nH]1 | 352.4 |
| C-S | CS(=O)(=O)c1cc([S](=O)=O)[nH]n1 + methyl radical, [CH3] | 311.1 |
| C-S | methyl radical, [CH3] + CS(=O)(=O)c1cc([S](=O)=O)n[nH]1 | 309.6 |

## O=C(NCCO)NOC(F)(F)F

| bond | radicals formed | bond dissociation enthalpy (kJ/mol) |
| --- | --- | --- |
| C-F | O=C(NCCO)NO[C](F)F + fluorine atom, [F] | 538.8 |
| N-H | O=C([N]CCO)NOC(F)(F)F + hydrogen atom, [H] | 457.7 |
| O-H | [O]CCNC(=O)NOC(F)(F)F + hydrogen atom, [H] | 441.6 |
| C-N | [NH]C(=O)NOC(F)(F)F + [CH2]CO | 411.9 |
| C-N | O=[C]NOC(F)(F)F + [NH]CCO | 409.7 |
| C-H | O=C(NC[CH]O)NOC(F)(F)F + hydrogen atom, [H] | 401.1 |
| C-O | [CH2]CNC(=O)NOC(F)(F)F + hydroxyl radical, [OH] | 400.1 |
| C-H | O=C(N[CH]CO)NOC(F)(F)F + hydrogen atom, [H] | 391.7 |
| N-H | O=C([N]OC(F)(F)F)NCCO + hydrogen atom, [H] | 390.6 |
| C-C | [CH2]NC(=O)NOC(F)(F)F + [CH2]O | 344.0 |
| C-N | O=[C]NCCO + [NH]OC(F)(F)F | 334.3 |
| C-O | [O]NC(=O)NCCO + F[C](F)F | 292.9 |
| N-O | [NH]C(=O)NCCO + [O]C(F)(F)F | 280.9 |

## C=CC=CC=CC#N

| bond | radicals formed | bond dissociation enthalpy (kJ/mol) |
| --- | --- | --- |
| C-C | [CH]=CC=CC=C + [C]#N | 561.7 |
| C-C | [CH]=CC=C + [CH]=CC#N | 510.9 |
| C-C | vinyl radical, [CH]=C + [CH]=CC=CC#N | 494.2 |
| C-H | [CH]=CC=CC=CC#N + hydrogen atom, [H] | 470.3 |
| C-H | C=CC=CC=[C]C#N + hydrogen atom, [H] | 451.0 |
| C-H | C=C[C]=CC=CC#N + hydrogen atom, [H] | 435.0 |
| C-H | C=CC=[C]C=CC#N + hydrogen atom, [H] | 425.2 |
| C-H | C=CC=C[C]=CC#N + hydrogen atom, [H] | 418.8 |
| C-H | C=[C]C=CC=CC#N + hydrogen atom, [H] | 396.0 |

## O=[N+]([O-])c1ccc(N=CC=CC(F)(F)F)cc1

| bond | radicals formed | bond dissociation enthalpy (kJ/mol) |
| --- | --- | --- |
| C-H | O=[N+]([O-])c1[c]cc(N=CC=CC(F)(F)F)cc1 + hydrogen atom, [H] | 483.6 |
| C-H | O=[N+]([O-])c1ccc(N=CC=[C]C(F)(F)F)cc1 + hydrogen atom, [H] | 479.0 |
| C-H | O=[N+]([O-])c1c[c]c(N=CC=CC(F)(F)F)cc1 + hydrogen atom, [H] | 470.7 |
| C-C | [CH]=CC=Nc1ccc([N+](=O)[O-])cc1 + F[C](F)F | 452.0 |
| C-F | O=[N+]([O-])c1ccc(N=CC=C[C](F)F)cc1 + fluorine atom, [F] | 448.6 |
| C-C | [CH]=Nc1ccc([N+](=O)[O-])cc1 + [CH]=CC(F)(F)F | 440.4 |
| C-H | O=[N+]([O-])c1ccc(N=C[C]=CC(F)(F)F)cc1 + hydrogen atom, [H] | 440.1 |
| C-H | O=[N+]([O-])c1ccc(N=[C]C=CC(F)(F)F)cc1 + hydrogen atom, [H] | 400.8 |
| C-N | O=[N+]([O-])c1cc[c]cc1 + [N]=CC=CC(F)(F)F | 387.4 |

## CC(CCCl)C(F)(F)F

| bond | radicals formed | bond dissociation enthalpy (kJ/mol) |
| --- | --- | --- |
| C-F | CC(CCCl)[C](F)F + fluorine atom, [F] | 533.4 |
| C-H | [CH2]C(CCCl)C(F)(F)F + hydrogen atom, [H] | 429.5 |
| C-C | C[CH]CCCl + F[C](F)F | 418.4 |
| C-H | C[C](CCCl)C(F)(F)F + hydrogen atom, [H] | 416.0 |
| C-H | CC([CH]CCl)C(F)(F)F + hydrogen atom, [H] | 414.6 |
| C-H | CC(C[CH]Cl)C(F)(F)F + hydrogen atom, [H] | 407.5 |
| C-C | methyl radical, [CH3] + FC(F)(F)[CH]CCCl | 383.5 |
| C-C | C[CH]C(F)(F)F + [CH2]CCl | 375.3 |
| C-C | [CH2]C(C)C(F)(F)F + [CH2]Cl | 372.8 |
| C-Cl | [CH2]CC(C)C(F)(F)F + chlorine atom, [Cl] | 354.2 |

## CC(=O)Oc1ccc(CO)nc1

| bond | radicals formed | bond dissociation enthalpy (kJ/mol) |
| --- | --- | --- |
| C-H | CC(=O)Oc1[c]cc(CO)nc1 + hydrogen atom, [H] | 474.6 |
| C-H | CC(=O)Oc1c[c]c(CO)nc1 + hydrogen atom, [H] | 473.6 |
| C-H | CC(=O)Oc1[c]nc(CO)cc1 + hydrogen atom, [H] | 457.6 |
| O-H | CC(=O)Oc1ccc(C[O])nc1 + hydrogen atom, [H] | 445.0 |
| C-O | CC([O])=O + OCc1cc[c]cn1 | 418.9 |
| C-H | [CH2]C(=O)Oc1ccc(CO)nc1 + hydrogen atom, [H] | 412.2 |
| C-C | CC(=O)Oc1cc[c]nc1 + [CH2]O | 411.4 |
| C-C | methyl radical, [CH3] + O=[C]Oc1ccc(CO)nc1 | 395.0 |
| C-O | [CH2]c1ccc(OC(C)=O)cn1 + hydroxyl radical, [OH] | 353.2 |
| C-H | CC(=O)Oc1ccc([CH]O)nc1 + hydrogen atom, [H] | 333.8 |
| C-O | acetyl radical, C[C]=O + [O]c1ccc(CO)nc1 | 319.5 |

## CSC(O)C(=O)CBr

| bond | radicals formed | bond dissociation enthalpy (kJ/mol) |
| --- | --- | --- |
| O-H | CSC([O])C(=O)CBr + hydrogen atom, [H] | 446.9 |
| C-H | [CH2]SC(O)C(=O)CBr + hydrogen atom, [H] | 398.7 |
| C-H | CSC(O)C(=O)[CH]Br + hydrogen atom, [H] | 384.3 |
| C-C | CSC(O)[C]=O + [CH2]Br | 355.6 |
| C-O | CS[CH]C(=O)CBr + hydroxyl radical, [OH] | 338.2 |
| C-C | CS[CH]O + O=[C]CBr | 326.7 |
| C-H | CS[C](O)C(=O)CBr + hydrogen atom, [H] | 322.0 |
| C-S | methyl radical, [CH3] + O=C(CBr)C(O)[S] | 317.4 |
| C-Br | [CH2]C(=O)C(O)SC + bromine atom, [Br] | 256.8 |
| C-S | C[S] + O=C([CH]O)CBr | 231.2 |